# Calculated proton affinities of CNC(=O)NCCl (gas phase, 298.15 K, from a machine-learned potential, ±0.4 kcal/mol)

ion formed: atom | proton affinity (kcal/mol)
CNC(=[OH+])NCCl: O | 212.2